**Electron affinities of radicals (computed, isolated molecules, 298.15 K, machine-learned potential, ±0.02 eV)**

| radical | anion | electron affinity (eV) |
| --- | --- | --- |
| [NH]Cc1nnco1 | [NH-]Cc1nnco1 | 1.389 |
| O=C[C]1CC(CO)CO1 | O=C[C-]1CC(CO)CO1 | 1.434 |
| N#C[CH]CCCCF | N#C[CH-]CCCCF | 1.516 |
| [CH2]C(=O)N(C)CCF | [CH2-]C(=O)N(C)CCF | 1.712 |
| [CH2]C(=O)NCN=C | C=NCNC([CH2-])=O | 1.733 |
| CC([CH]C#N)CC(=O)O | CC([CH-]C#N)CC(=O)O | 1.986 |
| O=C[CH]C=CBr | O=C[CH-]C=CBr | 2.232 |
| CC([CH]C(=O)O)CC#N | CC([CH-]C(=O)O)CC#N | 2.290 |
| [O]CC1COC(C=O)C1 | O=CC1CC(C[O-])CO1 | 2.335 |
| [CH2]S(=O)c1cncs1 | [CH2-]S(=O)c1cncs1 | 2.379 |
| C=CCC(Br)C[O] | C=CCC(Br)C[O-] | 2.460 |
| C=NC[N]C(C)=O | C=NC[N-]C(C)=O | 2.821 |
| [C]#CC=N | [C-]#CC=N | 3.596 |
| CC(CC#N)CC([O])=O | CC(CC#N)CC(=O)[O-] | 3.845 |